Calculated geometry and vibrations (isolated molecules, Å, at the energy minimum)

N[C@@H]1CCC[C@@H]1NC(=O)c1cncs1, C9H13N3OS:

Harmonic vibrations (cm^-1): 26, 46, 69, 74, 87, 158, 186, 210, 233, 267, 310, 381, 422, 451, 483, 547, 596, 620, 632, 672, 692, 766, 782, 806, 825, 826, 858, 885, 892, 899, 908, 926, 957, 1021, 1033, 1070, 1095, 1118, 1145, 1149, 1213, 1219, 1245, 1256, 1269, 1284, 1310, 1323, 1337, 1340, 1348, 1387, 1397, 1402, 1423, 1494, 1500, 1519, 1522, 1561, 1658, 1719, 3002, 3045, 3052, 3058, 3074, 3096, 3120, 3142, 3216, 3228, 3505, 3565, 3590
Zero-point energy: 139.4 kcal/mol
Entropy at 298.15 K (vibrations below 60 cm^-1 counted as 60): 483.6 J/(mol K)
Rotational constants (GHz): 1.328, 0.327, 0.296

27
N[C@@H]1CCC[C@@H]1NC(=O)c1cncs1
N -1.3550 -1.5087 -1.6192
C -1.3786 -1.6985 -0.1714
C -2.3770 -0.7500 0.5048
C -1.7751 -0.4185 1.8884
C -0.4331 -1.1688 1.9454
C -0.0372 -1.3526 0.4845
N 0.4372 -0.1169 -0.1111
C 1.6578 0.3820 0.1969
O 2.3759 -0.0787 1.0723
C 2.0802 1.5645 -0.5897
C 1.4074 2.3357 -1.4986
N 2.1098 3.3793 -2.0367
C 3.3144 3.3976 -1.5312
S 3.6691 2.1742 -0.3866
H -0.8562 -2.2621 -2.0749
H -2.2959 -1.5135 -1.9893
H -1.6116 -2.7290 0.1167
H -2.4716 0.1508 -0.1030
H -3.3655 -1.2021 0.5735
H -2.4315 -0.7140 2.7042
H -1.6127 0.6535 1.9790
H 0.3368 -0.6515 2.5103
H -0.5656 -2.1573 2.3889
H 0.7136 -2.1360 0.3589
H 0.0268 0.1017 -1.0075
H 0.3818 2.1867 -1.8008
H 4.0559 4.1323 -1.8037

N[C@@H]1CCC[C@H]1NC(=O)c1cncs1, C9H13N3OS:

Harmonic vibrations (cm^-1): 28, 43, 65, 73, 81, 154, 174, 209, 213, 278, 291, 377, 418, 436, 487, 536, 555, 590, 613, 624, 669, 762, 770, 782, 810, 826, 862, 882, 893, 898, 929, 955, 967, 1033, 1042, 1082, 1115, 1146, 1150, 1163, 1189, 1222, 1254, 1269, 1273, 1282, 1307, 1322, 1332, 1339, 1349, 1359, 1398, 1422, 1443, 1495, 1504, 1523, 1526, 1562, 1659, 1726, 2984, 3025, 3040, 3059, 3072, 3098, 3116, 3146, 3217, 3227, 3494, 3580, 3585
Zero-point energy: 139.2 kcal/mol
Entropy at 298.15 K (vibrations below 60 cm^-1 counted as 60): 488.0 J/(mol K)
Rotational constants (GHz): 1.568, 0.289, 0.256

27
N[C@@H]1CCC[C@H]1NC(=O)c1cncs1
N -2.4319 0.5328 -0.7192
C -1.3402 -0.1405 -1.4037
C -1.6442 -1.3264 -2.3183
C -0.2900 -2.0562 -2.4585
C 0.6129 -1.5009 -1.3281
C -0.3505 -0.7463 -0.4196
N 0.2314 0.2954 0.3975
C 1.0904 -0.0121 1.4037
O 1.5445 -1.1314 1.5813
C 1.4765 1.1201 2.2770
C 1.2639 2.4665 2.1523
N 1.7724 3.2496 3.1521
C 2.3731 2.4936 4.0319
S 2.3663 0.8114 3.7089
H -3.0304 -0.1446 -0.2618
H -3.0099 1.0426 -1.3734
H -0.7990 0.6213 -1.9741
H -2.0673 -1.0189 -3.2732
H -2.3787 -1.9670 -1.8247
H 0.1581 -1.8696 -3.4324
H -0.4178 -3.1331 -2.3707
H 1.3376 -0.7884 -1.7249
H 1.1627 -2.2697 -0.7950
H -0.8822 -1.4636 0.2195
H -0.3524 1.1110 0.5102
H 0.7522 2.9395 1.3278
H 2.8526 2.8848 4.9155

C[S@@](=O)CN(C=O)CCl, C4H8ClNO2S:

Harmonic vibrations (cm^-1): 56, 63, 96, 122, 184, 220, 235, 294, 326, 337, 376, 419, 533, 665, 673, 705, 714, 887, 913, 954, 970, 995, 1028, 1102, 1171, 1211, 1311, 1323, 1331, 1341, 1427, 1442, 1444, 1457, 1474, 1507, 1759, 3012, 3052, 3068, 3120, 3141, 3161, 3164, 3200
Zero-point energy: 80.0 kcal/mol
Entropy at 298.15 K (vibrations below 60 cm^-1 counted as 60): 426.6 J/(mol K)
Rotational constants (GHz): 1.613, 0.822, 0.609

17
C[S@@](=O)CN(C=O)CCl
C 0.7963 -2.0905 -0.4182
S -0.8057 -1.7739 0.3148
O -0.5663 -1.5197 1.7589
C -1.0819 -0.1375 -0.4429
N -0.0981 0.8317 -0.0468
C 0.8458 1.2401 -0.9512
O 1.0033 0.7431 -2.0429
C -0.2674 1.5256 1.1843
Cl -1.5393 2.8047 1.0730
H 1.1168 -3.0577 -0.0405
H 0.7062 -2.1095 -1.5024
H 1.4884 -1.3146 -0.0997
H -1.0664 -0.2533 -1.5253
H -2.0697 0.1782 -0.1089
H 1.4622 2.0646 -0.5679
H -0.5784 0.8392 1.9615
H 0.6541 2.0295 1.4543

CO[C@@H]1C(=O)NC(=O)[C@H]1CO, C6H9NO4:

Harmonic vibrations (cm^-1): 33, 100, 113, 135, 160, 175, 185, 247, 257, 321, 366, 420, 531, 563, 619, 638, 664, 700, 758, 860, 923, 958, 1015, 1048, 1114, 1136, 1172, 1188, 1191, 1200, 1243, 1262, 1293, 1317, 1348, 1373, 1384, 1409, 1448, 1482, 1497, 1519, 1526, 1804, 1848, 3017, 3018, 3032, 3070, 3086, 3108, 3156, 3619, 3871
Zero-point energy: 99.4 kcal/mol
Entropy at 298.15 K (vibrations below 60 cm^-1 counted as 60): 431.5 J/(mol K)
Rotational constants (GHz): 1.541, 0.962, 0.696

20
CO[C@@H]1C(=O)NC(=O)[C@H]1CO
C 0.5802 -1.2504 -2.4905
O 0.7598 -1.1950 -1.0814
C 0.1855 -0.0625 -0.4937
C 1.0348 1.2031 -0.6539
O 1.5565 1.6189 -1.6566
N 1.0895 1.8108 0.5876
C 0.5195 1.0730 1.6105
O 0.4323 1.4254 2.7576
C 0.0716 -0.2517 1.0153
C -1.2973 -0.6488 1.5146
O -2.2193 0.3080 1.0099
H -0.4835 -1.2032 -2.7390
H 0.9834 -2.2052 -2.8131
H 1.1048 -0.4371 -2.9878
H -0.7991 0.1519 -0.9255
H 1.5335 2.7023 0.7412
H 0.8037 -1.0043 1.3168
H -1.5427 -1.6514 1.1570
H -1.2884 -0.6479 2.6055
H -3.0248 0.2641 1.5255